Conformers, calculated (isolated molecules, atoms numbered as in the SMILES, hydrogens last, machine-learned potential, ±0.1 kcal/mol):

**COC(=O)[C@]1(N[C@@H](c2cn[nH]n2)[Si](C)(C)C)C[C@@H]1C(C)=O**

conformer,shape,energy above the lowest (kcal/mol)
1,C1-O2-C3-O4 3°; O2-C3-C5-N6 -164°; C3-C5-N6-C7 60°; C5-N6-C7-C8 74°; N6-C7-C8-C9 48°,0.00
2,C1-O2-C3-O4 0°; O2-C3-C5-N6 31°; C3-C5-N6-C7 56°; C5-N6-C7-C8 73°; N6-C7-C8-C9 48°,0.86
3,C1-O2-C3-O4 1°; O2-C3-C5-N6 -64°; C3-C5-N6-C7 -69°; C5-N6-C7-C8 65°; N6-C7-C8-C9 48°,1.26
4,C1-O2-C3-O4 4°; O2-C3-C5-N6 -101°; C3-C5-N6-C7 52°; C5-N6-C7-C8 71°; N6-C7-C8-C9 46°,1.27
5,C1-O2-C3-O4 4°; O2-C3-C5-N6 -81°; C3-C5-N6-C7 72°; C5-N6-C7-C8 98°; N6-C7-C8-C9 40°,1.92

**COC(=O)[C@]1(N[C@H]2CCCO2)C[C@H](S(N)(=O)=O)NC[C@H]1O**

conformer,shape,energy above the lowest (kcal/mol)
1,C1-O2-C3-O4 -3°; O2-C3-C5-N6 -135°; C3-C5-N6-C7 68°; C5-N6-C7-C8 -161°; C12-C13-S14-N15 170°; C3 on C5 equatorial; N6 on C5 axial; S14 on C13 equatorial; O21 on C20 equatorial,0.00
2,C1-O2-C3-O4 5°; O2-C3-C5-N6 54°; C3-C5-N6-C7 60°; C5-N6-C7-C8 -169°; C12-C13-S14-N15 -171°; C3 on C5 equatorial; N6 on C5 axial; S14 on C13 equatorial; O21 on C20 equatorial; hydrogen bond O21-H···O4 2.18 Å,0.61
3,C1-O2-C3-O4 1°; O2-C3-C5-N6 -5°; C3-C5-N6-C7 -67°; C5-N6-C7-C8 155°; C12-C13-S14-N15 167°; C3 on C5 equatorial; N6 on C5 axial; S14 on C13 equatorial; O21 on C20 equatorial,2.44
4,C1-O2-C3-O4 0°; O2-C3-C5-N6 -157°; C3-C5-N6-C7 62°; C5-N6-C7-C8 -36°; C12-C13-S14-N15 175°; C3 on C5 equatorial; N6 on C5 axial; S14 on C13 equatorial; O21 on C20 equatorial; hydrogen bond O21-H···O11 1.81 Å,3.26
5,C1-O2-C3-O4 -2°; O2-C3-C5-N6 167°; C3-C5-N6-C7 -60°; C5-N6-C7-C8 175°; C12-C13-S14-N15 66°; hydrogen bond N6-H···N18 2.19 Å; hydrogen bond O21-H···N6 2.00 Å,3.82

**COC(=O)[C@]1(NC[C@H]2SC[C@H]3CCCCN[C@H]32)CCCO1**

conformer,shape,energy above the lowest (kcal/mol)
1,C1-O2-C3-O4 0°; O2-C3-C5-N6 37°; C3-C5-N6-C7 66°; C5-N6-C7-C8 -177°; N6-C7-C8-S9 -55°; hydrogen bond N16-H···N6 2.05 Å,0.00
2,C1-O2-C3-O4 -3°; O2-C3-C5-N6 163°; C3-C5-N6-C7 -65°; C5-N6-C7-C8 179°; N6-C7-C8-S9 -55°; hydrogen bond N16-H···N6 2.04 Å,2.10
3,C1-O2-C3-O4 0°; O2-C3-C5-N6 37°; C3-C5-N6-C7 66°; C5-N6-C7-C8 -176°; N6-C7-C8-S9 -56°; hydrogen bond N16-H···N6 2.07 Å,2.24
4,C1-O2-C3-O4 1°; O2-C3-C5-N6 -44°; C3-C5-N6-C7 170°; C5-N6-C7-C8 -169°; N6-C7-C8-S9 -179°,2.25
5,C1-O2-C3-O4 1°; O2-C3-C5-N6 -36°; C3-C5-N6-C7 173°; C5-N6-C7-C8 -176°; N6-C7-C8-S9 70°,3.18